Calculated electron affinities of radicals (gas phase, 298.15 K, machine-learned potential, ±0.5 kcal/mol):

| radical | anion | electron affinity (kcal/mol) |
| --- | --- | --- |
| CC(C)CC(=O)[CH]N | CC(C)CC(=O)[CH-]N | 27.0 |
| CC(C)CC(=O)CC[NH] | CC(C)CC(=O)CC[NH-] | 27.8 |
| CC(C)CC(=O)C[NH] | CC(C)CC(=O)C[NH-] | 28.7 |
| CC(C)[CH]C(=O)CCN | CC(C)[CH-]C(=O)CCN | 44.1 |
| CC(C)[CH]C(=O)CN | CC(C)[CH-]C(=O)CN | 44.5 |
| CC(C)CC(=O)[CH]CN | CC(C)CC(=O)[CH-]CN | 45.1 |